# Calculated electron affinities of radicals (isolated molecules, 298.15 K, from a machine-learned potential, ±2 kJ/mol)

radical: anion; electron affinity (kJ/mol)
CN(C)C1CO[C](C(N)=O)C1: CN(C)C1CO[C-](C(N)=O)C1; 96.1
CN(C)C1CO[C](C=O)C1: CN(C)C1CO[C-](C=O)C1; 112.3
CN(C)C1COC(C[O])C1: CN(C)C1COC(C[O-])C1; 198.1
CN(C)C1COC(C([NH])=O)C1: CN(C)C1COC(C([NH-])=O)C1; 294.2